Calculated forces (±0.009 eV/Å), one bond to hydrogen stretched or pressed. Atoms in the order of the SMILES, hydrogens last

| molecule | bond | relaxed length (Å) | length (Å) | force on H, away from its neighbour (eV/Å) | energy above the relaxed shape (eV) |
| --- | --- | --- | --- | --- | --- |
| CC(=O)CC(=O)/N=C/[Si](C)(C)C | C11–H23 | 1.09 | 1.20 | -2.63 | 0.16 |